Tautomeric equilibria (calculated, gas phase, 298.15 K, ±2 kJ/mol)

tautomer A: tautomer B, ΔH (A to B) (kJ/mol), ΔG (A to B) (kJ/mol)
- CC(=O)OC=C(O)CN[N+](=O)[O-]: CC(=O)OCC(=O)CN[N+](=O)[O-], -41.6, -39.7
- C=C(O)OCC(O)=CN[N+](=O)[O-]: CC(=O)OCC(=O)CN[N+](=O)[O-], -145.2, -144.9
- C=C(O)OC=C(O)CN[N+](=O)[O-]: CC(=O)OCC(=O)CN[N+](=O)[O-], -143.1, -144.3
- CC(=O)OCC(O)=CN[N+](=O)[O-]: CC(=O)OCC(=O)CN[N+](=O)[O-], -21.0, -21.3
- CC(=O)OCC(O)=CO: CC(=O)OCC(=O)CO, -17.5, -20.0
- C=C(O)OC=C(O)CO: CC(=O)OCC(=O)CO, -160.2, -161.1
- C=C(O)OCC(O)C=O: CC(=O)OCC(=O)CO, -120.2, -121.5
- C=C(O)OCC(O)=CO: CC(=O)OCC(=O)CO, -142.7, -145.0